Computed bond strengths (gas phase, 298.15 K, ±0.4 kcal/mol)

**C#CCCSSCc1ccc(OC)cc1**

{"bond": "C-C", "radicals_formed": "[C]#C + [CH2]CSSCc1ccc(OC)cc1", "bond_dissociation_enthalpy_kcal_per_mol": 124.7}
{"bond": "C-C", "radicals_formed": "C#C[CH2] + [CH2]SSCc1ccc(OC)cc1", "bond_dissociation_enthalpy_kcal_per_mol": 74.8}
{"bond": "C-S", "radicals_formed": "C#CC[CH2] + COc1ccc(CS[S])cc1", "bond_dissociation_enthalpy_kcal_per_mol": 62.3}
{"bond": "S-S", "radicals_formed": "C#CCC[S] + COc1ccc(C[S])cc1", "bond_dissociation_enthalpy_kcal_per_mol": 69.3}
{"bond": "C-S", "radicals_formed": "C#CCCS[S] + [CH2]c1ccc(OC)cc1", "bond_dissociation_enthalpy_kcal_per_mol": 49.8}
{"bond": "C-C", "radicals_formed": "C#CCCSS[CH2] + COc1cc[c]cc1", "bond_dissociation_enthalpy_kcal_per_mol": 101.0}
{"bond": "C-O", "radicals_formed": "C#CCCSSCc1cc[c]cc1 + C[O]", "bond_dissociation_enthalpy_kcal_per_mol": 102.4}
{"bond": "C-O", "radicals_formed": "C#CCCSSCc1ccc([O])cc1 + [CH3]", "bond_dissociation_enthalpy_kcal_per_mol": 64.9}
{"bond": "C-H", "radicals_formed": "[C]#CCCSSCc1ccc(OC)cc1 + [H]", "bond_dissociation_enthalpy_kcal_per_mol": 132.8}
{"bond": "C-H", "radicals_formed": "C#C[CH]CSSCc1ccc(OC)cc1 + [H]", "bond_dissociation_enthalpy_kcal_per_mol": 88.9}
{"bond": "C-H", "radicals_formed": "C#CC[CH]SSCc1ccc(OC)cc1 + [H]", "bond_dissociation_enthalpy_kcal_per_mol": 95.3}
{"bond": "C-H", "radicals_formed": "C#CCCSS[CH]c1ccc(OC)cc1 + [H]", "bond_dissociation_enthalpy_kcal_per_mol": 87.1}
{"bond": "C-H", "radicals_formed": "C#CCCSSCc1[c]cc(OC)cc1 + [H]", "bond_dissociation_enthalpy_kcal_per_mol": 113.1}
{"bond": "C-H", "radicals_formed": "C#CCCSSCc1c[c]c(OC)cc1 + [H]", "bond_dissociation_enthalpy_kcal_per_mol": 112.8}
{"bond": "C-H", "radicals_formed": "C#CCCSSCc1ccc(O[CH2])cc1 + [H]", "bond_dissociation_enthalpy_kcal_per_mol": 97.8}

**C#CCSSC**

{"bond": "C-C", "radicals_formed": "[C]#C + [CH2]SSC", "bond_dissociation_enthalpy_kcal_per_mol": 117.8}
{"bond": "C-S", "radicals_formed": "C#C[CH2] + CS[S]", "bond_dissociation_enthalpy_kcal_per_mol": 46.3}
{"bond": "S-S", "radicals_formed": "C#CC[S] + C[S]", "bond_dissociation_enthalpy_kcal_per_mol": 65.8}
{"bond": "C-S", "radicals_formed": "C#CCS[S] + [CH3]", "bond_dissociation_enthalpy_kcal_per_mol": 59.4}
{"bond": "C-H", "radicals_formed": "[C]#CCSSC + [H]", "bond_dissociation_enthalpy_kcal_per_mol": 133.1}
{"bond": "C-H", "radicals_formed": "C#C[CH]SSC + [H]", "bond_dissociation_enthalpy_kcal_per_mol": 85.0}
{"bond": "C-H", "radicals_formed": "C#CCSS[CH2] + [H]", "bond_dissociation_enthalpy_kcal_per_mol": 96.0}

**C#CCSSCCC**

{"bond": "C-C", "radicals_formed": "[C]#C + [CH2]SSCCC", "bond_dissociation_enthalpy_kcal_per_mol": 117.9}
{"bond": "C-S", "radicals_formed": "C#C[CH2] + CCCS[S]", "bond_dissociation_enthalpy_kcal_per_mol": 46.3}
{"bond": "S-S", "radicals_formed": "C#CC[S] + CCC[S]", "bond_dissociation_enthalpy_kcal_per_mol": 67.0}
{"bond": "C-S", "radicals_formed": "C#CCS[S] + [CH2]CC", "bond_dissociation_enthalpy_kcal_per_mol": 60.2}
{"bond": "C-C", "radicals_formed": "C#CCSS[CH2] + [CH2]C", "bond_dissociation_enthalpy_kcal_per_mol": 84.5}
{"bond": "C-C", "radicals_formed": "C#CCSSC[CH2] + [CH3]", "bond_dissociation_enthalpy_kcal_per_mol": 88.8}
{"bond": "C-H", "radicals_formed": "[C]#CCSSCCC + [H]", "bond_dissociation_enthalpy_kcal_per_mol": 133.1}
{"bond": "C-H", "radicals_formed": "C#C[CH]SSCCC + [H]", "bond_dissociation_enthalpy_kcal_per_mol": 84.8}
{"bond": "C-H", "radicals_formed": "C#CCSS[CH]CC + [H]", "bond_dissociation_enthalpy_kcal_per_mol": 95.1}
{"bond": "C-H", "radicals_formed": "C#CCSSC[CH]C + [H]", "bond_dissociation_enthalpy_kcal_per_mol": 97.4}
{"bond": "C-H", "radicals_formed": "C#CCSSCC[CH2] + [H]", "bond_dissociation_enthalpy_kcal_per_mol": 101.6}

**C#CCSSCOC**

{"bond": "C-C", "radicals_formed": "[C]#C + [CH2]SSCOC", "bond_dissociation_enthalpy_kcal_per_mol": 118.6}
{"bond": "C-S", "radicals_formed": "C#C[CH2] + COCS[S]", "bond_dissociation_enthalpy_kcal_per_mol": 48.7}
{"bond": "S-S", "radicals_formed": "C#CC[S] + COC[S]", "bond_dissociation_enthalpy_kcal_per_mol": 67.2}
{"bond": "C-S", "radicals_formed": "C#CCS[S] + [CH2]OC", "bond_dissociation_enthalpy_kcal_per_mol": 57.7}
{"bond": "C-O", "radicals_formed": "C#CCSS[CH2] + C[O]", "bond_dissociation_enthalpy_kcal_per_mol": 81.8}
{"bond": "C-O", "radicals_formed": "C#CCSSC[O] + [CH3]", "bond_dissociation_enthalpy_kcal_per_mol": 82.3}
{"bond": "C-H", "radicals_formed": "[C]#CCSSCOC + [H]", "bond_dissociation_enthalpy_kcal_per_mol": 133.2}
{"bond": "C-H", "radicals_formed": "C#C[CH]SSCOC + [H]", "bond_dissociation_enthalpy_kcal_per_mol": 85.8}
{"bond": "C-H", "radicals_formed": "C#CCSS[CH]OC + [H]", "bond_dissociation_enthalpy_kcal_per_mol": 92.4}
{"bond": "C-H", "radicals_formed": "C#CCSSCO[CH2] + [H]", "bond_dissociation_enthalpy_kcal_per_mol": 97.7}

**C=C(C)CSSC**

{"bond": "C-C", "radicals_formed": "C=[C]CSSC + [CH3]", "bond_dissociation_enthalpy_kcal_per_mol": 100.4}
{"bond": "C-C", "radicals_formed": "C=[C]C + [CH2]SSC", "bond_dissociation_enthalpy_kcal_per_mol": 94.3}
{"bond": "C-S", "radicals_formed": "[CH2]C(=C)C + CS[S]", "bond_dissociation_enthalpy_kcal_per_mol": 47.2}
{"bond": "S-S", "radicals_formed": "C=C(C)C[S] + C[S]", "bond_dissociation_enthalpy_kcal_per_mol": 65.9}
{"bond": "C-S", "radicals_formed": "C=C(C)CS[S] + [CH3]", "bond_dissociation_enthalpy_kcal_per_mol": 59.5}
{"bond": "C-H", "radicals_formed": "[CH]=C(C)CSSC + [H]", "bond_dissociation_enthalpy_kcal_per_mol": 112.6}
{"bond": "C-H", "radicals_formed": "[CH2]C(=C)CSSC + [H]", "bond_dissociation_enthalpy_kcal_per_mol": 89.5}
{"bond": "C-H", "radicals_formed": "C=C(C)[CH]SSC + [H]", "bond_dissociation_enthalpy_kcal_per_mol": 84.8}
{"bond": "C-H", "radicals_formed": "[CH2]SSCC(=C)C + [H]", "bond_dissociation_enthalpy_kcal_per_mol": 95.8}

**C=CCCSSC**

{"bond": "C-C", "radicals_formed": "[CH]=C + [CH2]CSSC", "bond_dissociation_enthalpy_kcal_per_mol": 99.3}
{"bond": "C-C", "radicals_formed": "[CH2]C=C + [CH2]SSC", "bond_dissociation_enthalpy_kcal_per_mol": 69.5}
{"bond": "C-S", "radicals_formed": "[CH2]CC=C + CS[S]", "bond_dissociation_enthalpy_kcal_per_mol": 59.4}
{"bond": "S-S", "radicals_formed": "C=CCC[S] + C[S]", "bond_dissociation_enthalpy_kcal_per_mol": 65.0}
{"bond": "C-S", "radicals_formed": "C=CCCS[S] + [CH3]", "bond_dissociation_enthalpy_kcal_per_mol": 58.5}
{"bond": "C-H", "radicals_formed": "[CH]=CCCSSC + [H]", "bond_dissociation_enthalpy_kcal_per_mol": 110.9}
{"bond": "C-H", "radicals_formed": "C=[C]CCSSC + [H]", "bond_dissociation_enthalpy_kcal_per_mol": 107.7}
{"bond": "C-H", "radicals_formed": "C=C[CH]CSSC + [H]", "bond_dissociation_enthalpy_kcal_per_mol": 85.3}
{"bond": "C-H", "radicals_formed": "C=CC[CH]SSC + [H]", "bond_dissociation_enthalpy_kcal_per_mol": 94.6}
{"bond": "C-H", "radicals_formed": "[CH2]SSCCC=C + [H]", "bond_dissociation_enthalpy_kcal_per_mol": 95.2}